Reaction energies (calculated, isolated molecules, 298.15 K, ±0.02 to 0.05 eV):

reaction                                                                                                type                                                 heat of reaction (eV)  Gibbs energy of reaction (eV)  log10 K
N#Cc1ccc(C2NC2C(F)F)cc1 + ClCl -> N#Cc1ccc(C2(Cl)NC2C(F)F)cc1 + Cl                                      chlorination of a saturated carbon                   -1.233                 -1.202                         20.3
N#Cc1ccc(C2NC2C(F)F)cc1 + C -> C#N + Cc1ccc(C2NC2C(F)F)cc1                                              exchange of groups with methane                      0.380                  0.332                          -5.6
N#Cc1ccc(C2NC2C(F)F)cc1 + ClCl -> N#Cc1ccc(C2NC2C(F)F)c(Cl)c1 + Cl                                      chlorination of the aromatic ring                    -1.245                 -1.212                         20.5
N#Cc1ccc(C2NC2C(F)F)cc1 + O[N+](=O)[O-] -> N#Cc1ccc(C2NC2C(F)F)c([N+](=O)[O-])c1 + O                    nitration of the aromatic ring with nitric acid      -1.146                 -1.067                         18.0
N#Cc1ccc(C2NC2C(F)F)cc1 + ClCl -> N#Cc1ccc(C2NC2C(F)(F)Cl)cc1 + Cl                                      chlorination of a saturated carbon                   -1.297                 -1.254                         21.2
N#Cc1ccc(C2NC2C(F)F)cc1 + C -> CC1NC1c1ccc(C#N)cc1 + FCF                                                exchange of groups with methane                      0.256                  0.173                          -2.9
N#Cc1ccc(C2NC2C(F)F)cc1 + ClCl -> N#Cc1ccc(C2NC2C(F)F)cc1Cl + Cl                                        chlorination of the aromatic ring                    -1.186                 -1.156                         19.5
N#Cc1ccc(C2NC2C(F)F)cc1 + O -> NC(=O)c1ccc(C2NC2C(F)F)cc1                                               addition of water to the C≡N bond                    -0.772                 -0.276                         4.7
C1=CC2C(=C1)C=CC2C1CO1 + Cl -> ClC1CC=C2C=CC(C3CO3)C21                                                  addition of hydrogen chloride to the C=C bond        -0.640                 -0.179                         3.0
C1=CC2C(=C1)C=CC2C1CO1 + Br -> BrC1CC(C2CO2)C2C=CC=C12                                                  addition of hydrogen bromide to the C=C bond         -0.647                 -0.179                         3.0
C1=CC2C(=C1)C=CC2C1CO1 + BrBr -> BrC1C=C2C=CC(C3CO3)C2C1Br                                              addition of bromine to the C=C bond                  -1.288                 -0.788                         13.3
C1=CC2C(=C1)C=CC2C1CO1 + BrBr -> BrC1C=CC2C(C3CO3)C=CC12Br                                              addition of bromine to the C=C bond                  -1.331                 -0.831                         14.0
C1=CC2C(=C1)C=CC2C1CO1 + Br -> BrC1C=C2C=CC(C3CO3)C2C1                                                  addition of hydrogen bromide to the C=C bond         -0.753                 -0.281                         4.8
C1=CC2C(=C1)C=CC2C1CO1 + ClCl -> ClC1(C2CO2)C=CC2=CC=CC21 + Cl                                          chlorination of a saturated carbon                   -1.337                 -1.297                         21.9
C1=CC2C(=C1)C=CC2C1CO1 + Cl -> ClC1CC2=CC=CC2C1C1CO1                                                    addition of hydrogen chloride to the C=C bond        -0.580                 -0.110                         1.9
C=CCCCCCNC(C)=O + O -> CC(=O)NCCCCCCCO                                                                  addition of water to the C=C bond                    -0.490                 0.053                          -0.9
C=CCCCCCNC(C)=O + C=CC=C -> CC(=O)NCCCCCC1CC=CCC1                                                       Diels-Alder reaction with 1,3-butadiene              -1.709                 -1.073                         18.1
C=CCCCCCNC(C)=O + Br -> CC(=O)NCCCCCC(C)Br                                                              addition of hydrogen bromide to the C=C bond         -0.843                 -0.385                         6.5
C=CCCCCCNC(C)=O + ClCl -> C=CCC(Cl)CCCNC(C)=O + Cl                                                      chlorination of a saturated carbon                   -1.410                 -1.386                         23.4
C=CCCCCCNC(C)=O + O -> C=CCCCCCN + CC(=O)O                                                              hydrolysis of the C(=O)-N bond                       0.269                  0.170                          -2.9
C=CCCCCCNC(C)=O + O -> CC(=O)NCCCCCC(C)O                                                                addition of water to the C=C bond                    -0.518                 -0.017                         0.3
C=CCCCCCNC(C)=O + C -> C=CCC + CCCCNC(C)=O                                                              exchange of groups with methane                      0.116                  0.009                          -0.1
C=CCCCCCNC(C)=O + C -> C=CCCC + CCCNC(C)=O                                                              exchange of groups with methane                      0.113                  -0.030                         0.5
COc1cnn[nH]1 + O[N+](=O)[O-] -> COc1[nH]nnc1[N+](=O)[O-] + O                                            nitration of the aromatic ring with nitric acid      -0.960                 -0.912                         15.4
COc1cnn[nH]1 + ClCl -> COc1[nH]nnc1Cl + Cl                                                              chlorination of the aromatic ring                    -1.042                 -1.028                         17.4
COc1cnn[nH]1 + ClCl -> ClCOc1cnn[nH]1 + Cl                                                              chlorination of a saturated carbon                   -1.231                 -1.206                         20.4
CC#CN1C=CCC1 + BrBr -> CC#CN1CCC(Br)C1Br                                                                addition of bromine to the C=C bond                  -1.327                 -0.839                         14.2
CC#CN1C=CCC1 + Br -> CC#CN1CCCC1Br                                                                      addition of hydrogen bromide to the C=C bond         -0.819                 -0.363                         6.1
CC#CN1C=CCC1 + O -> CC#CN1CCC(O)C1                                                                      addition of water to the C=C bond                    -0.289                 0.200                          -3.4
CC#CN1C=CCC1 + Cl -> CC#CN1CCC(Cl)C1                                                                    addition of hydrogen chloride to the C=C bond        -0.494                 -0.021                         0.3
CC#CN1C=CCC1 + C -> C#CN1C=CCC1 + CC                                                                    exchange of groups with methane                      0.255                  0.264                          -4.5
CC#CN1C=CCC1 + Br -> CC#CN1CCC(Br)C1                                                                    addition of hydrogen bromide to the C=C bond         -0.570                 -0.088                         1.5
CC#CN1C=CCC1 + ClCl -> CC#CN1C=CC(Cl)C1 + Cl                                                            chlorination of a saturated carbon                   -1.349                 -1.325                         22.4
CC#CN1C=CCC1 + ClCl -> CC#CN1C=CCC1Cl + Cl                                                              chlorination of a saturated carbon                   -1.424                 -1.399                         23.6
CC(=O)NC(SC1CCCCNCC1)C1(CN(C)C)CCCN1 + ClCl -> CC(=O)NC(SC1CCCCNC(Cl)C1)C1(CN(C)C)CCCN1 + Cl            chlorination of a saturated carbon                   -1.247                 -1.205                         20.4
CC(=O)NC(SC1CCCCNCC1)C1(CN(C)C)CCCN1 + C -> CC + CN(C)CC1(C(NC=O)SC2CCCCNCC2)CCCN1                      exchange of groups with methane                      0.468                  0.460                          -7.8
CC(=O)NC(SC1CCCCNCC1)C1(CN(C)C)CCCN1 + OO -> CC(=O)NC(S(=O)C1CCCCNCC1)C1(CN(C)C)CCCN1 + O               oxidation of the sulfur atom with hydrogen peroxide  -2.231                 -2.158                         36.5
CC(=O)NC(SC1CCCCNCC1)C1(CN(C)C)CCCN1 + ClCl -> CC(=O)NC(Cl)(SC1CCCCNCC1)C1(CN(C)C)CCCN1 + Cl            chlorination of a saturated carbon                   -0.946                 -0.890                         15.0
CC(=O)NC(SC1CCCCNCC1)C1(CN(C)C)CCCN1 + O -> CC(=O)O + CN(C)CC1(C(N)SC2CCCCNCC2)CCCN1                    hydrolysis of the C(=O)-N bond                       0.309                  0.226                          -3.8
CCNC(=O)c1cccc(N)c1 + O[N+](=O)[O-] -> CCNC(=O)c1cc(N)cc([N+](=O)[O-])c1 + O                            nitration of the aromatic ring with nitric acid      -1.337                 -1.274                         21.5
CCNC(=O)c1cccc(N)c1 + O[N+](=O)[O-] -> CCNC(=O)c1cc(N)ccc1[N+](=O)[O-] + O                              nitration of the aromatic ring with nitric acid      -1.167                 -1.097                         18.5
CCNC(=O)c1cccc(N)c1 + O -> CCN + Nc1cccc(C(=O)O)c1                                                      hydrolysis of the C(=O)-N bond                       0.260                  0.203                          -3.4
CCNC(=O)c1cccc(N)c1 + C -> CC + CNC(=O)c1cccc(N)c1                                                      exchange of groups with methane                      0.201                  0.142                          -2.4
CCNC(=O)c1cccc(N)c1 + C -> CCNC=O + Cc1cccc(N)c1                                                        exchange of groups with methane                      0.392                  0.251                          -4.2
CCNC(=O)c1cccc(N)c1 + ClCl -> CCNC(=O)c1cc(N)cc(Cl)c1 + Cl                                              chlorination of the aromatic ring                    -1.277                 -1.254                         21.2
CCNC(=O)c1cccc(N)c1 + ClCl -> Nc1cccc(C(=O)NCCCl)c1 + Cl                                                chlorination of a saturated carbon                   -1.275                 -1.231                         20.8
CCNC(=O)c1cccc(N)c1 + ClCl -> CC(Cl)NC(=O)c1cccc(N)c1 + Cl                                              chlorination of a saturated carbon                   -1.371                 -1.335                         22.6
COc1cc([N+](=O)[O-])c(C(C)(C)C)o1 + ClCl -> CC(C)(C)c1oc(OCCl)cc1[N+](=O)[O-] + Cl                      chlorination of a saturated carbon                   -1.222                 -1.186                         20.0
COc1cc([N+](=O)[O-])c(C(C)(C)C)o1 + 3 [H][H] -> COc1cc(N)c(C(C)(C)C)o1 + 2 O                            reduction of the nitro group with hydrogen           -4.681                 -4.563                         77.1
COc1cc([N+](=O)[O-])c(C(C)(C)C)o1 + ClCl -> COc1oc(C(C)(C)C)c([N+](=O)[O-])c1Cl + Cl                    chlorination of the aromatic ring                    -0.841                 -0.842                         14.2
COc1cc([N+](=O)[O-])c(C(C)(C)C)o1 + O[N+](=O)[O-] -> COc1oc(C(C)(C)C)c([N+](=O)[O-])c1[N+](=O)[O-] + O  nitration of the aromatic ring with nitric acid      -0.778                 -0.748                         12.6
COc1cc([N+](=O)[O-])c(C(C)(C)C)o1 + C -> CC + COc1cc([N+](=O)[O-])c(C(C)C)o1                            exchange of groups with methane                      0.102                  0.015                          -0.3
COc1cc([N+](=O)[O-])c(C(C)(C)C)o1 + ClCl -> COc1cc([N+](=O)[O-])c(C(C)(C)CCl)o1 + Cl                    chlorination of a saturated carbon                   -1.245                 -1.211                         20.5
CSCC(=O)N(C)Cc1ccccc1 + OO -> CN(Cc1ccccc1)C(=O)CS(C)=O + O                                             oxidation of the sulfur atom with hydrogen peroxide  -2.313                 -2.227                         37.6
CSCC(=O)N(C)Cc1ccccc1 + O[N+](=O)[O-] -> CSCC(=O)N(C)Cc1ccccc1[N+](=O)[O-] + O                          nitration of the aromatic ring with nitric acid      -1.179                 -1.114                         18.8
CSCC(=O)N(C)Cc1ccccc1 + ClCl -> CSCC(=O)N(C)C(Cl)c1ccccc1 + Cl                                          chlorination of a saturated carbon                   -1.284                 -1.262                         21.3
CSCC(=O)N(C)Cc1ccccc1 + O[N+](=O)[O-] -> CSCC(=O)N(C)Cc1ccc([N+](=O)[O-])cc1 + O                        nitration of the aromatic ring with nitric acid      -1.334                 -1.273                         21.5
CSCC(=O)N(C)Cc1ccccc1 + C -> CCSC + CN(C=O)Cc1ccccc1                                                    exchange of groups with methane                      0.287                  0.159                          -2.7
CSCC(=O)N(C)Cc1ccccc1 + ClCl -> CSCC(=O)N(C)Cc1ccccc1Cl + Cl                                            chlorination of the aromatic ring                    -1.291                 -1.267                         21.4
CSCC(=O)N(C)Cc1ccccc1 + C -> CC(=O)N(C)Cc1ccccc1 + CSC                                                  exchange of groups with methane                      0.144                  0.025                          -0.4
CSCC(=O)N(C)Cc1ccccc1 + O -> CNCc1ccccc1 + CSCC(=O)O                                                    hydrolysis of the C(=O)-N bond                       0.354                  0.254                          -4.3
CS(=O)(=O)C1CCCC1C(N)=O + O -> CS(=O)(=O)C1CCCC1C(=O)O + N                                              hydrolysis of the C(=O)-N bond                       0.176                  0.193                          -3.3
CS(=O)(=O)C1CCCC1C(N)=O + ClCl -> CS(=O)(=O)C1CCC(Cl)C1C(N)=O + Cl                                      chlorination of a saturated carbon                   -1.327                 -1.288                         21.8
CS(=O)(=O)C1CCCC1C(N)=O + ClCl -> NC(=O)C1CCCC1S(=O)(=O)CCl + Cl                                        chlorination of a saturated carbon                   -0.993                 -0.962                         16.3
CS(=O)(=O)C1CCCC1C(N)=O + C -> CC1CCCC1S(C)(=O)=O + NC=O                                                exchange of groups with methane                      0.494                  0.370                          -6.3
NC(=O)C#[N+][O-] + O -> N + O=C(O)C#[N+][O-]                                                            hydrolysis of the C(=O)-N bond                       0.187                  0.208                          -3.5
NC(=O)C#[N+][O-] + C -> C#[N+][O-] + CC(N)=O                                                            exchange of groups with methane                      0.026                  -0.095                         1.6
NC(=O)C#[N+][O-] + C -> CC#[N+][O-] + NC=O                                                              exchange of groups with methane                      0.075                  0.012                          -0.2
Nc1ccc(C=CC2CC2CCl)cc1 + [H][H] -> Nc1ccc(CCC2CC2CCl)cc1                                                hydrogenation of the C=C bond                        -1.153                 -0.773                         13.1
Nc1ccc(C=CC2CC2CCl)cc1 + Br -> Nc1ccc(C(Br)CC2CC2CCl)cc1                                                addition of hydrogen bromide to the C=C bond         -0.689                 -0.211                         3.6
Nc1ccc(C=CC2CC2CCl)cc1 + [H][H] -> Nc1ccc(C=CCCCCCl)cc1                                                 opening of the three-membered ring with hydrogen     -1.454                 -1.131                         19.1
Nc1ccc(C=CC2CC2CCl)cc1 + [H][H] -> CC(C=Cc1ccc(N)cc1)CCCl                                               opening of the three-membered ring with hydrogen     -1.568                 -1.230                         20.8
Nc1ccc(C=CC2CC2CCl)cc1 + Cl -> Nc1ccc(C(Cl)CC2CC2CCl)cc1                                                addition of hydrogen chloride to the C=C bond        -0.581                 -0.109                         1.8
Nc1ccc(C=CC2CC2CCl)cc1 + O[N+](=O)[O-] -> Nc1ccc(C=CC2CC2CCl)cc1[N+](=O)[O-] + O                        nitration of the aromatic ring with nitric acid      -1.387                 -1.325                         22.4
Nc1ccc(C=CC2CC2CCl)cc1 + ClCl -> Nc1ccc(C=CC2C(Cl)C2CCl)cc1 + Cl                                        chlorination of a saturated carbon                   -1.154                 -1.147                         19.4
Nc1ccc(C=CC2CC2CCl)cc1 + ClCl -> Nc1ccc(C=CC2CC2CCl)cc1Cl + Cl                                          chlorination of the aromatic ring                    -1.309                 -1.287                         21.8